Computed conformers (gas phase, atoms numbered as in the SMILES, hydrogens last, machine-learned potential, ±0.4 kJ/mol):

C=C[C@@H](O/C=C/OC(F)(F)F)[N+](=O)[O-]

| conformer | shape | relative energy (kJ/mol) |
| --- | --- | --- |
| 1 | C1-C2-C3-O4 4°; C2-C3-O4-C5 -165°; C3-O4-C5-C6 -125°; C5-C6-O7-C8 154°; C6-O7-C8-F9 180° | 0.00 |
| 2 | C1-C2-C3-O4 134°; C2-C3-O4-C5 -171°; C3-O4-C5-C6 -6°; C5-C6-O7-C8 -176°; C6-O7-C8-F9 59° | 0.17 |
| 3 | C1-C2-C3-O4 136°; C2-C3-O4-C5 -172°; C3-O4-C5-C6 -124°; C5-C6-O7-C8 151°; C6-O7-C8-F9 180° | 1.35 |
| 4 | C1-C2-C3-O4 138°; C2-C3-O4-C5 -173°; C3-O4-C5-C6 135°; C5-C6-O7-C8 -145°; C6-O7-C8-F9 -179° | 3.16 |
| 5 | C1-C2-C3-O4 -127°; C2-C3-O4-C5 41°; C3-O4-C5-C6 -141°; C5-C6-O7-C8 148°; C6-O7-C8-F9 -60° | 6.22 |

C=C[C@@H](O/C=C\OC(F)(F)F)[N+](=O)[O-]

| conformer | shape | relative energy (kJ/mol) |
| --- | --- | --- |
| 1 | C1-C2-C3-O4 3°; C2-C3-O4-C5 -166°; C3-O4-C5-C6 -7°; C5-C6-O7-C8 -148°; C6-O7-C8-F9 59° | 0.00 |
| 2 | C1-C2-C3-O4 3°; C2-C3-O4-C5 -169°; C3-O4-C5-C6 177°; C5-C6-O7-C8 164°; C6-O7-C8-F9 180° | 0.23 |
| 3 | C1-C2-C3-O4 135°; C2-C3-O4-C5 -172°; C3-O4-C5-C6 1°; C5-C6-O7-C8 -145°; C6-O7-C8-F9 61° | 1.22 |
| 4 | C1-C2-C3-O4 136°; C2-C3-O4-C5 -172°; C3-O4-C5-C6 -169°; C5-C6-O7-C8 177°; C6-O7-C8-F9 -60° | 3.04 |
| 5 | C1-C2-C3-O4 137°; C2-C3-O4-C5 -172°; C3-O4-C5-C6 -163°; C5-C6-O7-C8 -174°; C6-O7-C8-F9 -180° | 3.11 |

NCC(=O)OCc1cccs1

| conformer | shape | relative energy (kJ/mol) |
| --- | --- | --- |
| 1 | H12-N1-C2-C3 55°; N1-C2-C3-O4 -4°; C2-C3-O5-C6 180°; C3-O5-C6-C7 179°; O5-C6-C7-C8 108° | 0.00 |
| 2 | H12-N1-C2-C3 -38°; N1-C2-C3-O4 22°; C2-C3-O5-C6 -174°; C3-O5-C6-C7 82°; O5-C6-C7-C8 -92° | 1.25 |
| 3 | H12-N1-C2-C3 61°; N1-C2-C3-O4 -142°; C2-C3-O5-C6 -177°; C3-O5-C6-C7 83°; O5-C6-C7-C8 -91° | 3.05 |
| 4 | H12-N1-C2-C3 59°; N1-C2-C3-O4 1°; C2-C3-O5-C6 180°; C3-O5-C6-C7 180°; O5-C6-C7-C8 34° | 4.89 |
| 5 | H12-N1-C2-C3 35°; N1-C2-C3-O4 -20°; C2-C3-O5-C6 177°; C3-O5-C6-C7 -177°; O5-C6-C7-C8 -107° | 4.93 |